## Calculated deprotonation enthalpies of CC(=O)CC(N)C(=O)NCC(N)=O (isolated molecules, 298.15 K, ±2 kJ/mol)

ion formed	atom	deprotonation enthalpy (kJ/mol)
CC(=O)[CH-]C(N)C(=O)NCC(N)=O	C	1423.4
CC(=O)CC(N)C(=O)[N-]CC(N)=O	N	1433.1
[CH2-]C(=O)CC(N)C(=O)NCC(N)=O	C	1438.2
CC(=O)CC(N)C(=O)NCC([NH-])=O	N	1469.5
CC(=O)C[C-](N)C(=O)NCC(N)=O	C	1486.0
CC(=O)CC(N)C(=O)N[CH-]C(N)=O	C	1524.0